Distorted molecules: calculated positions (Å) and forces (eV/Å, ±0.009); atoms in the order of the SMILES, hydrogens last

**C[Si](C)(C)O/C=C\c1ccc(C(F)(F)F)cc1**

Energy above the relaxed shape: 7.325 eV

Positions:
C1 1.331 1.967 2.689
Si2 0.879 0.094 2.722
C3 2.541 -0.730 2.833
C4 -0.062 -0.330 4.165
O5 0.258 -0.216 1.307
C6 -0.187 -1.535 0.956
C7 -0.653 -1.766 -0.097
C8 -0.742 -0.780 -1.394
C9 -0.540 0.429 -1.398
C10 -0.652 1.183 -2.610
C11 -1.158 0.536 -3.789
C12 -1.270 1.302 -4.869
F13 -0.667 2.505 -5.019
F14 -2.687 1.454 -5.072
F15 -1.119 0.619 -6.038
C16 -1.411 -0.851 -3.703
C17 -1.283 -1.610 -2.557
H18 0.335 2.596 2.572
H19 1.830 2.406 2.001
H20 1.783 2.487 3.617
H21 2.417 -1.649 2.750
H22 3.316 -0.469 2.200
H23 3.032 -0.476 3.808
H24 -0.232 -1.492 4.362
H25 -1.142 0.142 4.169
H26 0.436 -0.092 5.318
H27 -0.141 -2.367 1.844
H28 -0.915 -2.757 -0.291
H29 -0.384 0.916 -0.504
H30 -0.419 2.313 -2.762
H31 -1.752 -1.413 -4.734
H32 -1.428 -2.724 -2.586

Forces:
C1 -5.577 -0.231 5.731
Si2 4.483 3.007 1.007
C3 0.361 7.249 2.931
C4 -2.553 -1.659 5.256
O5 -1.969 -2.388 -2.110
C6 5.546 2.746 14.657
C7 -4.515 0.037 -14.020
C8 -3.381 -14.826 1.124
C9 1.054 9.503 -2.294
C10 -0.747 0.770 -1.931
C11 3.531 -2.070 8.814
C12 -4.316 2.622 -8.542
F13 -0.667 -1.554 0.825
F14 0.580 1.605 1.183
F15 2.158 -0.055 -0.029
C16 -1.476 -2.468 -3.409
C17 1.630 2.458 0.514
H18 1.345 -1.251 0.432
H19 3.799 1.885 -5.300
H20 -0.757 -1.465 -0.851
H21 -0.829 -8.546 -0.348
H22 1.064 0.919 -1.988
H23 -0.782 -0.476 -0.324
H24 0.238 2.202 -0.889
H25 2.043 -0.854 0.097
H26 -1.162 -0.114 -3.535
H27 0.084 2.236 -2.131
H28 -0.640 -1.255 -0.513
H29 0.841 1.122 1.578
H30 -0.357 -2.239 0.924
H31 0.792 1.559 2.721
H32 0.178 1.532 0.420

**C/N=C/C[C@@H]1CO1**

Energy above the relaxed shape: 3.217 eV

Positions:
C1 -2.471 -0.334 1.913
N2 -1.010 -0.672 1.514
C3 -0.610 0.189 0.637
C4 0.894 0.083 0.141
C5 1.110 -0.228 -1.238
C6 2.088 0.431 -2.068
O7 0.668 0.984 -2.059
H8 -2.902 -1.321 1.815
H9 -2.444 -0.282 2.988
H10 -2.960 0.437 1.314
H11 -1.118 0.728 0.203
H12 1.471 0.907 0.457
H13 1.440 -0.629 0.727
H14 0.500 -1.052 -1.660
H15 2.294 -0.086 -3.166
H16 2.754 1.022 -1.693

Forces:
C1 2.065 -2.525 -0.310
N2 -1.483 2.671 -0.325
C3 11.548 -11.676 7.109
C4 -1.059 -0.747 2.767
C5 -2.821 0.793 -2.717
C6 -5.061 -4.181 -5.735
O7 2.421 -1.175 0.289
H8 -0.871 -0.008 -0.565
H9 -0.133 1.110 0.328
H10 0.117 -0.016 0.431
H11 -9.318 10.200 -7.465
H12 0.222 1.862 -0.148
H13 -0.377 -1.226 0.658
H14 1.060 0.067 0.445
H15 -0.190 1.447 3.131
H16 3.878 3.402 2.106

**C=C[C@@H](OC(=O)CSC)C(F)(F)F**

Energy above the relaxed shape: 0.646 eV

Positions:
C1 0.460 -2.063 1.004
C2 1.581 -1.323 0.617
C3 1.671 0.143 0.319
O4 0.421 0.801 0.465
C5 -0.309 0.923 -0.667
O6 0.065 0.564 -1.752
C7 -1.657 1.514 -0.375
S8 -2.818 0.203 0.076
C9 -2.912 -0.671 -1.496
C10 2.620 0.857 1.268
F11 2.737 2.147 0.948
F12 2.223 0.788 2.535
F13 3.836 0.305 1.186
H14 0.459 -3.001 1.168
H15 -0.472 -1.401 1.098
H16 2.507 -1.871 0.502
H17 2.054 0.302 -0.690
H18 -1.606 2.185 0.479
H19 -2.014 2.043 -1.255
H20 -3.295 -0.016 -2.276
H21 -1.942 -1.066 -1.786
H22 -3.608 -1.493 -1.344

Forces:
C1 0.741 10.625 -2.039
C2 -1.780 -2.545 0.837
C3 -0.362 -0.196 0.098
O4 -0.014 0.011 0.017
C5 -0.034 0.007 -0.021
O6 0.012 0.005 0.012
C7 0.018 0.013 0.003
S8 0.002 -0.010 0.006
C9 -0.006 -0.005 0.006
C10 0.079 -0.012 0.081
F11 -0.019 -0.043 -0.015
F12 -0.002 0.004 -0.029
F13 -0.028 0.026 -0.001
H14 0.094 -6.404 1.098
H15 1.132 -1.570 0.018
H16 0.179 0.140 -0.062
H17 -0.007 -0.045 0.009
H18 -0.001 -0.009 -0.011
H19 -0.005 0.005 -0.007
H20 0.003 -0.001 0.001
H21 -0.003 0.001 0.001
H22 0.003 0.004 -0.003

**C#CC[C@@H](O)c1ccc(C#N)cc1**

Energy above the relaxed shape: 0.300 eV

Positions:
C1 1.784 0.573 4.240
C2 1.622 0.463 3.071
C3 1.371 0.326 1.616
C4 -0.112 -0.067 1.405
O5 -0.990 0.816 1.931
C6 -0.418 -0.208 -0.098
C7 0.059 -1.293 -0.826
C8 -0.157 -1.381 -2.217
C9 -0.822 -0.315 -2.871
C10 -1.019 -0.405 -4.259
N11 -1.201 -0.491 -5.394
C12 -1.247 0.789 -2.148
C13 -1.060 0.825 -0.750
H14 1.913 0.686 5.282
H15 2.026 -0.396 1.168
H16 1.486 1.326 1.104
H17 -0.252 -1.064 1.806
H18 -0.712 0.930 2.867
H19 0.581 -2.115 -0.284
H20 0.248 -2.220 -2.772
H21 -1.797 1.541 -2.653
H22 -1.414 1.650 -0.173

Forces:
C1 0.117 0.202 1.855
C2 -0.143 -0.233 -2.814
C3 -0.892 1.643 0.378
C4 0.985 -1.842 -2.191
O5 -0.490 1.374 2.076
C6 0.674 0.394 0.626
C7 0.142 -0.975 -0.456
C8 0.268 0.542 0.996
C9 0.812 -0.872 1.176
C10 -0.195 0.093 -0.416
N11 -0.063 -0.047 -0.673
C12 -0.035 -0.592 1.227
C13 -0.156 0.007 -1.236
H14 0.071 0.001 0.227
H15 0.326 -0.306 -0.212
H16 0.185 -1.006 0.552
H17 -0.007 -0.395 0.429
H18 -0.507 0.120 -0.810
H19 -0.408 0.659 -0.595
H20 -0.247 0.134 -0.004
H21 -0.249 0.708 -0.266
H22 -0.183 0.391 0.132

**OC/C=C(/c1ccco1)C1CC1**

Energy above the relaxed shape: 1.236 eV

Positions:
O1 -0.064 0.377 3.810
C2 -0.836 0.180 2.628
C3 -0.202 0.506 1.402
C4 0.069 0.060 0.260
C5 0.912 0.635 -0.779
C6 1.258 0.198 -2.025
C7 2.151 1.175 -2.567
C8 2.279 2.130 -1.615
O9 1.536 1.821 -0.520
C10 -0.526 -1.267 -0.074
C11 -1.497 -1.367 -1.225
C12 -1.978 -1.558 0.182
H13 0.791 -0.034 3.669
H14 -1.095 -0.871 2.508
H15 -1.757 0.737 2.797
H16 0.354 1.672 1.563
H17 0.911 -0.705 -2.494
H18 2.628 1.168 -3.530
H19 2.831 3.050 -1.561
H20 0.153 -2.106 0.024
H21 -1.432 -2.231 -1.869
H22 -1.761 -0.443 -1.719
H23 -2.244 -2.554 0.502
H24 -2.575 -0.767 0.609

Forces:
O1 0.074 0.155 -0.472
C2 -1.525 -2.112 1.322
C3 3.223 9.216 3.776
C4 0.006 -3.650 -4.419
C5 0.063 0.359 0.301
C6 -0.044 -0.040 0.026
C7 -0.023 -0.023 0.025
C8 -0.059 -0.038 0.070
O9 0.027 0.002 -0.042
C10 0.045 -0.523 -0.770
C11 0.007 -0.092 -0.033
C12 0.030 0.041 0.014
H13 0.056 0.001 0.010
H14 -0.408 -0.315 0.663
H15 0.064 0.076 -0.131
H16 -1.468 -3.040 -0.342
H17 0.002 -0.003 0.003
H18 -0.007 -0.009 -0.002
H19 0.006 0.014 0.001
H20 -0.028 -0.015 -0.019
H21 -0.035 0.010 0.001
H22 0.003 -0.007 0.006
H23 0.005 0.002 0.008
H24 -0.015 -0.010 0.000

**C=C[C@@H](CC(=O)O)N/C=C\CC**

Energy above the relaxed shape: 8.283 eV

Positions:
C1 0.110 2.426 1.787
C2 -0.545 1.627 0.936
C3 -0.940 0.436 1.111
C4 -2.679 0.319 0.537
C5 -2.826 0.621 -0.670
O6 -1.952 0.696 -1.472
O7 -4.053 0.896 -0.971
N8 -0.608 -0.793 0.277
C9 0.834 -1.200 0.929
C10 1.794 -1.716 0.246
C11 1.920 -1.500 -1.248
C12 3.093 -0.838 -1.784
H13 0.244 2.023 2.834
H14 0.705 3.357 1.669
H15 -0.340 2.044 0.086
H16 -1.224 0.052 2.170
H17 -2.943 -0.646 0.980
H18 -3.193 1.184 1.232
H19 -4.168 1.012 -2.038
H20 -0.370 -0.761 -0.560
H21 0.774 -1.131 2.110
H22 2.765 -1.960 0.683
H23 1.021 -1.342 -1.823
H24 2.051 -2.685 -1.478
H25 3.204 -0.906 -2.988
H26 3.173 0.094 -1.376
H27 4.043 -1.428 -1.364

Forces:
C1 0.949 -0.687 3.867
C2 5.126 8.566 2.175
C3 -9.215 -11.930 0.099
C4 2.597 0.084 16.727
C5 -0.782 2.077 -10.179
O6 2.007 0.193 -2.541
O7 -4.000 0.969 -4.687
N8 3.010 -1.032 13.229
C9 -5.470 0.888 3.254
C10 2.923 1.621 -2.085
C11 -1.341 -6.391 -0.375
C12 3.756 -3.117 -2.217
H13 -0.284 0.595 -0.877
H14 -1.068 -0.704 -0.751
H15 -0.099 1.466 -5.943
H16 1.392 0.770 -1.622
H17 -0.197 0.298 -0.679
H18 0.741 -2.122 -1.583
H19 0.804 -0.342 3.839
H20 1.927 1.811 -9.655
H21 0.192 -0.367 -2.654
H22 -0.478 -0.200 0.264
H23 -0.506 0.688 0.338
H24 -0.143 2.211 -0.340
H25 -0.477 0.463 2.992
H26 0.366 2.898 0.375
H27 -1.733 1.293 -0.970

**CC(=O)CCCl**

Energy above the relaxed shape: 0.094 eV

Positions:
C1 1.246 -1.302 -0.944
C2 0.660 -0.461 0.163
O3 1.098 -0.552 1.290
C4 -0.521 0.393 -0.184
C5 -1.041 1.138 1.032
Cl6 -2.433 2.169 0.614
H7 0.496 -1.942 -1.401
H8 2.112 -1.908 -0.650
H9 1.581 -0.630 -1.743
H10 -0.268 1.083 -0.950
H11 -1.334 -0.259 -0.573
H12 -0.245 1.801 1.449
H13 -1.327 0.462 1.827

Forces:
C1 0.462 0.300 -0.669
C2 0.507 -1.180 0.209
O3 -0.135 0.382 0.100
C4 -1.149 -0.551 0.766
C5 1.103 0.664 0.383
Cl6 0.032 -0.114 -0.002
H7 -0.167 -0.053 0.077
H8 -0.444 0.296 0.279
H9 -0.056 -0.065 0.014
H10 0.228 0.566 -0.815
H11 0.540 0.316 0.050
H12 -0.720 -0.485 -0.387
H13 -0.201 -0.076 -0.007

**CS(=O)(=O)[C@@H]1CC[C@H]1c1ccccc1**

Energy above the relaxed shape: 0.319 eV

Positions:
C1 2.217 0.409 1.576
S2 2.210 -1.247 0.964
O3 2.494 -2.136 2.055
O4 3.025 -1.287 -0.218
C5 0.528 -1.488 0.478
C6 0.215 -2.817 -0.241
C7 -0.740 -1.992 -1.047
C8 0.025 -0.726 -0.775
C9 -0.687 0.578 -0.598
C10 -0.237 1.719 -1.260
C11 -0.874 2.944 -1.086
C12 -1.973 3.043 -0.240
C13 -2.432 1.910 0.424
C14 -1.794 0.688 0.245
H15 3.249 0.629 1.840
H16 1.578 0.466 2.453
H17 1.872 1.081 0.793
H18 -0.100 -1.326 1.354
H19 1.088 -3.168 -0.787
H20 -0.191 -3.618 0.366
H21 -0.777 -2.277 -2.209
H22 -1.755 -2.002 -0.751
H23 0.872 -0.605 -1.453
H24 0.619 1.645 -1.919
H25 -0.510 3.818 -1.608
H26 -2.468 3.992 -0.101
H27 -3.287 1.978 1.082
H28 -2.164 -0.185 0.768

Forces:
C1 0.000 0.028 -0.001
S2 -0.007 0.003 0.128
O3 0.018 -0.010 0.002
O4 0.019 -0.002 -0.050
C5 0.613 0.162 0.489
C6 0.303 -0.232 1.076
C7 -0.103 -1.246 -5.347
C8 0.206 0.696 0.769
C9 0.055 0.021 0.014
C10 0.018 0.007 -0.015
C11 -0.019 -0.008 0.031
C12 0.035 0.003 -0.035
C13 -0.007 -0.025 0.017
C14 -0.040 0.002 0.023
H15 0.001 0.001 0.003
H16 0.011 -0.002 -0.014
H17 0.004 -0.004 0.009
H18 -0.012 0.003 -0.003
H19 -0.111 0.060 -0.151
H20 0.072 -0.018 0.062
H21 -0.027 0.550 2.299
H22 -0.904 0.111 0.784
H23 -0.114 -0.136 -0.076
H24 -0.010 0.002 0.006
H25 0.000 0.005 -0.005
H26 -0.007 0.010 0.001
H27 0.003 -0.001 -0.006
H28 0.006 0.018 -0.009